Calculated geometry and vibrations (gas phase, Å, at the energy minimum)

**CC(=O)O[C@H]1C=C[C@H](C#N)C=C1, C9H9NO2**

21
CC(=O)O[C@H]1C=C[C@H](C#N)C=C1 C9H9NO2
H -0.018 -0.052 -1.728
C 2.415 2.832 0.754
C 1.381 1.859 1.145
H 1.513 -1.351 -0.185
C -0.133 0.031 -0.646
H -3.278 -2.439 -0.711
H -2.304 -3.036 0.623
H -1.567 1.694 -0.684
H 2.764 0.139 1.261
C -1.196 -2.069 -0.916
O -0.385 -2.370 -1.753
H -2.278 -3.893 -0.941
C 1.832 0.462 0.817
H -0.324 3.206 0.738
C 1.146 -0.355 0.022
O -1.189 -0.888 -0.263
C -0.614 1.391 -0.271
C 0.063 2.220 0.517
H 1.285 1.949 2.233
N 3.226 3.595 0.446
C -2.338 -2.925 -0.458

Harmonic vibrations (cm^-1): 29, 53, 71, 87, 121, 156, 207, 295, 313, 363, 438, 464, 501, 551, 577, 609, 640, 660, 736, 766, 874, 911, 945, 955, 992, 995, 1013, 1034, 1040, 1057, 1074, 1132, 1184, 1222, 1275, 1298, 1335, 1356, 1376, 1411, 1422, 1446, 1480, 1488, 1696, 1740, 1798, 2290, 3018, 3060, 3067, 3143, 3179, 3182, 3182, 3198, 3202
Zero-point energy: 102.5 kcal/mol
Entropy at 298.15 K (vibrations below 60 cm^-1 counted as 60): 446.6 J/(mol K)
Rotational constants (GHz): 2.965, 0.448, 0.421

**CC(=O)N[C@@H]1CCC[C@@](C(F)F)([C@@H](O)[C@@H]2CCCNC2)C1, C15H26F2N2O2**

47
CC(=O)N[C@@H]1CCC[C@@](C(F)F)([C@@H](O)[C@@H]2CCCNC2)C1 C15H26F2N2O2
H 1.773 0.932 3.001
H 0.668 1.976 2.136
C 2.420 2.683 0.043
H 3.572 1.432 1.384
N -1.329 -3.475 -0.553
H 0.675 2.699 -4.469
H -0.716 1.596 -4.545
C -2.640 -3.691 0.049
F 1.448 -1.528 2.780
C -0.143 2.064 -2.557
H 0.345 2.278 -0.082
C 1.395 0.443 -0.356
C -1.188 -1.185 0.459
H -4.348 -2.603 0.801
C 1.518 1.308 2.011
H 2.185 3.746 0.108
C 1.070 0.123 1.113
F 3.182 -0.831 1.656
H 0.411 -2.407 -0.367
H -1.302 1.216 0.145
H 2.419 0.146 -0.602
H 0.725 -0.098 -1.024
H 3.305 2.583 -0.592
H 1.830 2.608 -2.538
C -0.275 2.433 -4.011
C -0.507 -2.535 0.205
O -1.089 1.608 -1.920
H -3.201 -4.371 -0.591
H -3.654 -1.940 -0.674
C -3.406 -2.397 0.289
N 1.063 2.273 -1.983
H -0.958 3.276 -4.090
H -2.482 -4.202 1.003
C 1.850 -1.113 1.545
H -0.247 -3.012 1.156
H -3.068 -0.488 1.258
C -0.464 -0.112 1.304
C 1.250 1.948 -0.583
H 1.773 -1.960 0.874
H -1.455 -3.112 -1.491
O -1.174 1.105 1.098
C 2.708 2.089 1.439
H -1.361 -0.736 -0.529
H -2.384 -1.871 2.100
H -0.607 -0.349 2.361
C -2.555 -1.437 1.108
H 2.970 2.889 2.131

Harmonic vibrations (cm^-1): 34, 50, 54, 66, 72, 86, 99, 117, 124, 146, 180, 194, 205, 244, 250, 271, 280, 306, 313, 332, 335, 369, 396, 402, 415, 424, 453, 471, 491, 518, 535, 558, 591, 618, 642, 661, 666, 727, 766, 778, 829, 845, 854, 873, 887, 902, 936, 942, 972, 978, 983, 991, 1001, 1019, 1043, 1053, 1061, 1064, 1084, 1099, 1117, 1131, 1136, 1142, 1151, 1167, 1169, 1177, 1188, 1205, 1216, 1245, 1250, 1264, 1273, 1292, 1310, 1314, 1328, 1333, 1349, 1352, 1359, 1368, 1381, 1386, 1388, 1391, 1396, 1402, 1405, 1413, 1417, 1436, 1442, 1458, 1479, 1484, 1492, 1493, 1495, 1498, 1499, 1506, 1512, 1517, 1522, 1549, 1705, 2985, 3006, 3019, 3019, 3021, 3024, 3024, 3057, 3058, 3063, 3070, 3071, 3076, 3088, 3090, 3100, 3103, 3111, 3127, 3138, 3140, 3151, 3169, 3499, 3649, 3681
Zero-point energy: 259.7 kcal/mol
Entropy at 298.15 K (vibrations below 60 cm^-1 counted as 60): 621.4 J/(mol K)
Rotational constants (GHz): 0.352, 0.260, 0.178

**CO/C(CC1CC1)=N\CS(C)(=O)=O, C8H15NO3S**

28
CO/C(CC1CC1)=N\CS(C)(=O)=O C8H15NO3S
C 1.200 1.132 1.756
C -0.155 0.576 -1.022
H -2.210 2.315 -1.724
C 1.600 -2.969 0.273
O -1.499 0.471 -1.077
C 0.470 1.887 -0.647
H 1.821 1.512 2.552
H 0.510 -2.240 -2.300
O -0.682 -1.954 0.977
H 1.479 1.879 -1.053
C -0.060 -1.683 -1.558
O -0.687 -3.969 -0.480
H -1.105 -1.618 -1.866
H 1.626 -3.502 1.220
C 0.524 2.123 0.855
C -0.287 1.322 1.841
H 0.676 3.162 1.114
H -0.072 2.703 -1.124
H 1.536 0.212 1.300
C -2.313 1.625 -0.887
H -2.073 2.128 0.046
H 2.047 -3.566 -0.516
S -0.107 -2.714 -0.096
H -0.688 1.844 2.697
N 0.590 -0.431 -1.264
H 2.083 -2.000 0.358
H -3.331 1.253 -0.850
H -0.890 0.503 1.475

Harmonic vibrations (cm^-1): 29, 60, 66, 83, 100, 144, 153, 182, 205, 212, 260, 289, 314, 331, 360, 393, 432, 465, 495, 526, 618, 692, 732, 779, 791, 800, 818, 845, 877, 944, 970, 985, 1006, 1014, 1051, 1086, 1097, 1112, 1136, 1144, 1175, 1181, 1191, 1209, 1225, 1240, 1259, 1302, 1312, 1348, 1361, 1372, 1413, 1455, 1466, 1471, 1475, 1489, 1496, 1514, 1519, 1523, 1711, 3048, 3057, 3063, 3067, 3120, 3124, 3133, 3142, 3149, 3161, 3167, 3172, 3178, 3232, 3245
Zero-point energy: 146.3 kcal/mol
Entropy at 298.15 K (vibrations below 60 cm^-1 counted as 60): 501.9 J/(mol K)
Rotational constants (GHz): 1.140, 0.499, 0.433

**N#Cc1oc(C(N)=O)cc1[N+](=O)[O-], C6H3N3O4**

16
N#Cc1oc(C(N)=O)cc1[N+](=O)[O-] C6H3N3O4
N 0.061 0.350 -3.844
C 0.304 0.048 -1.300
C -0.472 0.051 0.745
H 1.366 -0.531 1.766
O -1.235 0.030 2.952
N -2.729 0.595 1.331
H -3.468 0.710 2.000
O -0.807 0.268 -0.562
O 2.916 -0.561 -2.068
C 0.833 -0.302 0.862
C 0.198 0.208 -2.703
C -1.513 0.223 1.787
N 2.672 -0.612 -0.872
O 3.459 -0.901 0.015
C 1.327 -0.301 -0.464
H -2.912 0.726 0.354

Harmonic vibrations (cm^-1): 54, 61, 98, 115, 130, 173, 239, 246, 261, 324, 421, 444, 447, 494, 542, 622, 623, 642, 664, 704, 766, 778, 841, 882, 969, 1090, 1102, 1131, 1226, 1278, 1370, 1384, 1450, 1582, 1602, 1628, 1653, 1774, 2290, 3296, 3609, 3747
Zero-point energy: 61.1 kcal/mol
Entropy at 298.15 K (vibrations below 60 cm^-1 counted as 60): 448.2 J/(mol K)
Rotational constants (GHz): 1.354, 0.564, 0.398